Conformers of NC(=O)[C@@H]1O[C@@H]2OCC[C@@H]2[C@](S)(CCc2ccccc2)O1 (calculated, isolated molecules, atoms numbered as in the SMILES, hydrogens last, ±0.1 kcal/mol)

conformer	shape	energy above the lowest (kcal/mol)
1	H22-N1-C2-O3 -3°; N1-C2-C4-O5 -11°; C10-C11-S12-H31 178°; C10-C11-C13-C14 -156°; C11-C13-C14-C15 -62°; C2 on C4 equatorial; O7 on C6 equatorial; C9 on C10 axial; S12 on C11 axial; C13 on C11 equatorial	0.00
2	H22-N1-C2-O3 2°; N1-C2-C4-O5 5°; C10-C11-S12-H31 173°; C10-C11-C13-C14 57°; C11-C13-C14-C15 -180°; C2 on C4 equatorial; O7 on C6 equatorial; C9 on C10 axial; S12 on C11 axial; C13 on C11 equatorial	0.52
3	H22-N1-C2-O3 176°; N1-C2-C4-O5 6°; C10-C11-S12-H31 173°; C10-C11-C13-C14 57°; C11-C13-C14-C15 179°; C2 on C4 equatorial; O7 on C6 equatorial; C9 on C10 axial; S12 on C11 axial; C13 on C11 equatorial	0.54
4	H22-N1-C2-O3 -3°; N1-C2-C4-O5 99°; C10-C11-S12-H31 178°; C10-C11-C13-C14 58°; C11-C13-C14-C15 -176°; C2 on C4 equatorial; O7 on C6 equatorial; C9 on C10 axial; S12 on C11 axial; C13 on C11 equatorial	1.72